Enthalpies of isomers, computed (isolated molecules, 298.15 K):

C10H16F3NO (±0.2 kcal/mol)

isomer	relative enthalpy (kcal/mol)
C=C[C@H]1CC[C@@H](N)CC[C@H]1OC(F)(F)F	0.8
C=C[C@H]1CC[C@H](N)CC[C@H]1OC(F)(F)F	0.3
C=C[C@H]1CC[C@H](N)CC[C@@H]1OC(F)(F)F	0.0
C=C[C@H]1CC[C@@H](N)CC[C@@H]1OC(F)(F)F	0.0

C8H5F5O (±0.6 kcal/mol)

isomer	relative enthalpy (kcal/mol)
FC(F)c1ccccc1OC(F)(F)F	1.9
Oc1ccc(C(F)F)c(C(F)(F)F)c1	0.0

C10H19N (±0.2 kcal/mol)

isomer	relative enthalpy (kcal/mol)
C=C[C@H]1CCCC[C@@H](CN)C1	0.4
C=C[C@H]1CCCC[C@H](CN)C1	0.0

C16H25N5OS2 (±0.3 kcal/mol)

isomer	relative enthalpy (kcal/mol)
C[C@H]1C[C@H](OC[C@@H](/C=N/c2ncsn2)/N=C\C2(N(C)C)CC2)CS1	5.7
C[C@H]1C[C@H](OC[C@H](/C=N\c2ncsn2)/N=C\C2(N(C)C)CC2)CS1	3.7
C[C@H]1C[C@H](OC[C@H](/C=N\c2ncsn2)/N=C/C2(N(C)C)CC2)CS1	1.7
C[C@H]1C[C@H](OC[C@@H](/C=N/c2ncsn2)/N=C/C2(N(C)C)CC2)CS1	0.0

C10H10FNO3 (±0.2 kcal/mol)

isomer	relative enthalpy (kcal/mol)
O=C(CCF)O/N=C/Oc1ccccc1	0.2
O=C(CCF)O/N=C\Oc1ccccc1	0.0

C8H16NP (±0.2 kcal/mol)

isomer	relative enthalpy (kcal/mol)
C=C/C=C\N(C)CP(C)C	4.4
C=C/C=C/N(C)CP(C)C	0.0

C4H5BrO3 (±0.4 kcal/mol)

isomer	relative enthalpy (kcal/mol)
O=C(/C=C/Br)OCO	3.2
O=CCOC(=O)CBr	2.5
O=C(Br)CC(=O)CO	0.0

C6H4F2N2O (±0.5 kcal/mol)

isomer	relative enthalpy (kcal/mol)
C#Cc1c[nH]nc1OC(F)F	39.0
O=Cc1nccc(C(F)F)n1	0.0